Conformers (calculated, isolated molecules, atoms numbered as in the SMILES, hydrogens last, machine-learned potential, ±0.004 eV)

O=CCC[C@@H](Cl)c1ccccc1:

conformer  shape                                                                    energy above the lowest (eV)
1          O1-C2-C3-C4 2°; C2-C3-C4-C5 69°; C3-C4-C5-Cl6 62°; C4-C5-C7-C8 109°      0.000
2          O1-C2-C3-C4 1°; C2-C3-C4-C5 180°; C3-C4-C5-Cl6 62°; C4-C5-C7-C8 121°     0.043
3          O1-C2-C3-C4 0°; C2-C3-C4-C5 180°; C3-C4-C5-Cl6 176°; C4-C5-C7-C8 118°    0.047
4          O1-C2-C3-C4 113°; C2-C3-C4-C5 -67°; C3-C4-C5-Cl6 173°; C4-C5-C7-C8 -69°  0.068

O=[N+]([O-])[C@@H](Cl)CCO:

conformer  shape                                                                                                    energy above the lowest (eV)
1          O1-N2-C4-Cl5 109°; N2-C4-C6-C7 63°; C4-C6-C7-O8 61°; C6-C7-O8-H14 -173°                                  0.000
2          O1-N2-C4-Cl5 125°; N2-C4-C6-C7 176°; C4-C6-C7-O8 -58°; C6-C7-O8-H14 176°                                 0.005
3          O1-N2-C4-Cl5 148°; N2-C4-C6-C7 -63°; C4-C6-C7-O8 77°; C6-C7-O8-H14 -84°; hydrogen bond O8-H···O3 2.15 Å  0.045
4          O1-N2-C4-Cl5 96°; N2-C4-C6-C7 72°; C4-C6-C7-O8 -54°; C6-C7-O8-H14 -60°                                   0.051
5          O1-N2-C4-Cl5 128°; N2-C4-C6-C7 59°; C4-C6-C7-O8 176°; C6-C7-O8-H14 174°                                  0.080

O=[N+]([O-])[C@@H](Cl)CCOc1ccccc1:

conformer  shape                                                                                      energy above the lowest (eV)
1          O1-N2-C4-Cl5 122°; N2-C4-C6-C7 175°; C4-C6-C7-O8 -60°; C6-C7-O8-C9 179°; C7-O8-C9-C10 -2°  0.000
2          O1-N2-C4-Cl5 104°; N2-C4-C6-C7 61°; C4-C6-C7-O8 59°; C6-C7-O8-C9 -178°; C7-O8-C9-C10 177°  0.001
3          O1-N2-C4-Cl5 -73°; N2-C4-C6-C7 76°; C4-C6-C7-O8 -57°; C6-C7-O8-C9 174°; C7-O8-C9-C10 8°    0.050
4          O1-N2-C4-Cl5 101°; N2-C4-C6-C7 61°; C4-C6-C7-O8 53°; C6-C7-O8-C9 74°; C7-O8-C9-C10 8°      0.056